## Geometry, computed (gas phase, Å, at the energy minimum)

### CCOc1csc(COC[C@@H]2C[C@@]3(C#N)CSCC[C@]3(C=O)C2)c1, C18H23NO3S2

47
CCOc1csc(COC[C@@H]2C[C@@]3(C#N)CSCC[C@]3(C=O)C2)c1
H 1.50 -2.89 -3.21
H 2.61 -2.38 -0.99
C 1.04 -1.92 -3.23
C 3.63 -2.05 -1.18
O -1.06 2.89 3.01
H -2.48 1.70 3.79
H -2.00 -0.61 4.07
H 0.24 -1.02 5.08
H -0.04 1.44 -0.60
H 4.30 -2.89 -1.05
H -3.43 0.22 -1.15
C 1.22 1.06 2.16
O 2.90 -0.38 -2.81
C -2.38 0.53 -1.11
H 4.78 -1.08 -2.73
S -0.65 -1.78 -3.50
H -0.97 -1.52 2.97
H -3.41 0.56 1.83
C -0.58 1.58 0.34
C -1.10 -0.55 3.45
O -2.10 1.42 -2.18
H -1.79 1.53 -4.16
N 0.32 -1.70 0.30
H 0.92 1.42 -3.00
H 3.88 -1.29 -0.45
C -0.06 0.64 1.44
H -2.46 -0.73 1.09
C -2.08 1.23 0.19
C 0.66 0.38 -3.13
C 3.78 -1.49 -2.58
H 3.60 -2.25 -3.35
C 0.09 -0.23 4.35
H -2.67 2.15 0.23
C -1.28 0.53 2.39
C -1.87 0.74 -3.41
H -1.76 -0.37 -1.18
C -2.44 0.32 1.39
C 1.60 -0.68 -3.05
C 0.16 -0.68 0.83
H -0.44 2.61 0.66
H -0.07 0.70 4.90
H 2.06 1.07 1.47
C -0.61 -0.07 -3.37
H 1.09 2.06 2.58
C -1.61 1.82 3.12
H -2.72 0.11 -3.67
S 1.67 -0.13 3.46

Rotational constants (GHz): 0.310, 0.157, 0.121

### O/C=C/C=C/C=C/Cc1ccccc1, C13H14O

28
O/C=C/C=C/C=C/Cc1ccccc1
H -4.68 3.63 -2.86
H -1.90 -0.25 -2.36
H 3.24 -0.73 -0.37
C -0.41 -0.44 -0.78
H 3.15 0.24 3.80
H -1.47 1.98 -0.30
C 1.66 -1.15 3.13
H 1.22 -1.27 4.10
C 1.71 -1.71 0.77
H 4.16 0.50 1.56
C 2.75 -0.30 2.96
C 3.32 -0.15 1.70
C 0.04 -1.66 -1.12
C -1.91 1.48 -1.16
C 2.80 -0.85 0.61
O -4.34 4.13 -2.11
H 0.71 -3.39 -0.09
C 1.15 -1.85 2.04
C 1.12 -2.43 -0.41
C -1.46 0.25 -1.50
H -2.96 3.93 -0.65
C -3.37 3.40 -1.50
H -3.40 1.70 -2.73
C -2.95 2.18 -1.87
H 0.30 -2.50 2.17
H 0.02 0.07 0.08
H 1.91 -2.66 -1.13
H -0.41 -2.15 -1.98

Rotational constants (GHz): 1.304, 0.232, 0.211

### O/C=C/C=C/C=C\Cc1ccccc1, C13H14O

28
O/C=C/C=C/C=C\Cc1ccccc1
H -2.84 0.39 0.30
C -1.35 -1.14 0.61
H 3.86 3.72 -1.08
C 3.05 3.02 -1.25
H -0.46 -3.23 2.10
H -2.92 -2.87 3.92
H -0.75 -4.66 3.91
H 0.20 -0.79 -1.58
H -0.42 -1.57 0.25
C 1.33 1.57 -0.39
O -1.56 -4.32 4.29
H 3.22 3.08 -3.39
H 1.39 1.47 -3.77
H -1.93 1.43 -1.61
C -1.40 0.58 -1.20
H -0.33 0.12 -2.98
C 0.97 1.19 -1.68
C -1.92 -0.01 -0.11
H 0.79 1.16 0.45
C 2.37 2.47 -0.17
C 1.67 1.75 -2.76
C -1.93 -1.67 1.71
C -0.14 0.19 -1.91
H -2.86 -1.24 2.07
C -2.00 -3.28 3.53
H 2.64 2.75 0.84
C -1.39 -2.78 2.45
C 2.70 2.66 -2.54

Rotational constants (GHz): 1.582, 0.219, 0.202

### O/C=C/C=C\C=C/Cc1ccccc1, C13H14O

28
O/C=C/C=C\C=C/Cc1ccccc1
H -0.93 0.98 -0.83
C -1.95 0.60 -0.82
O 6.24 0.49 -0.42
C -1.30 -0.80 1.18
C 2.81 0.87 0.97
H -1.78 -1.53 1.83
H 1.89 -1.48 -0.06
C 1.14 -0.91 0.48
C -0.10 -1.42 0.53
H 6.04 -0.34 -0.86
C -4.16 0.54 -1.76
H 3.00 1.82 1.47
H 3.82 -0.63 -0.28
H 5.30 1.87 0.73
H 0.84 0.91 1.64
H -4.87 0.87 -2.50
C -3.61 -0.83 0.14
C -2.31 -0.34 0.15
C -4.53 -0.40 -0.81
H -1.01 0.04 1.81
H -3.91 -1.56 0.88
H -0.28 -2.36 0.02
C 5.13 0.93 0.23
C 1.57 0.35 1.07
H -5.54 -0.80 -0.80
C -2.86 1.04 -1.76
H -2.56 1.77 -2.50
C 3.94 0.31 0.25

Rotational constants (GHz): 1.965, 0.213, 0.201